## Calculated bonds broken and formed (isolated molecules, 298.15 K, bond dissociation enthalpies in kJ/mol, ±2 kJ/mol)

COc1cccc(C=CCS)c1 + Cl (hydrogen chloride) -> SCC=CCl + COc1ccccc1 (anisole)
Broken: C-C in COc1cccc(C=CCS)c1 490, Cl-H in Cl (hydrogen chloride) 431
Formed: C-Cl in SCC=CCl 399, C-H in COc1ccccc1 (anisole) 470
ΔH = 921 - 869 = 52 kJ/mol